A relaxed molecule, calculated positions (Å). Atoms in no particular order

Positions:
H1 -0.207 -0.657 1.647
H2 1.813 -1.491 -2.779
H3 -3.442 0.233 1.937
H4 -4.062 -1.508 2.084
C5 0.202 2.745 1.286
C6 1.565 -1.228 0.579
H7 -2.847 -2.125 0.070
O8 1.558 2.326 1.150
C9 0.044 -0.909 -1.711
C10 -0.456 2.890 -0.048
H11 1.543 1.471 0.710
C12 -3.474 -0.775 1.552
H13 0.247 3.703 1.801
C14 -1.413 2.082 -0.501
C15 3.592 -1.903 -0.756
H16 3.923 -1.952 -1.791
C17 -0.535 -0.671 -0.473
C18 -1.960 -0.175 -0.352
H19 -0.361 2.047 1.906
H20 3.728 -2.890 -0.311
H21 -1.818 2.164 -1.505
H22 -2.378 -0.082 -1.364
H23 4.242 -1.211 -0.221
C24 1.375 -1.312 -1.805
C25 0.238 -0.841 0.677
O26 -1.978 1.106 0.275
H27 -0.541 -0.771 -2.612
C28 -2.812 -1.111 0.448
H29 2.156 -1.347 1.479
C30 2.156 -1.472 -0.667
H31 -0.094 3.664 -0.712

SMILES: C=C[C@@H](O/C=C\CO)c1ccc(C)cc1